# Isomers of C6H5F3N2O2 (calculated, gas phase, 298.15 K, from a machine-learned potential, ±2 kJ/mol)

| isomer | ΔH relative to the lowest isomer listed (kJ/mol) |
| --- | --- |
| CC(=O)Nc1cc(C(F)(F)F)on1 | 150.3 |
| FC(F)(F)O[C@H]1CCc2nnoc21 | 259.4 |
| COc1cnncc1OC(F)(F)F | 228.8 |
| FC(F)(F)Oc1nc2c(o1)NCC2 | 183.1 |
| NC(=O)c1c(N)coc1C(F)(F)F | 58.1 |
| O/N=C(/OC(F)(F)F)c1ccc[nH]1 | 210.4 |
| FC(F)(F)C1(Oc2cnon2)CC1 | 401.4 |
| COc1nnccc1OC(F)(F)F | 198.6 |
| NC(=O)c1[nH]ccc1OC(F)(F)F | 0.0 |
| FC(F)(F)OCOc1ccncn1 | 72.6 |
| OCc1nccnc1OC(F)(F)F | 87.3 |
| COC(=O)c1n[nH]cc1C(F)(F)F | 87.9 |